Bond dissociation enthalpy by substituent, computed (isolated molecules, 298.15 K, ±0.6 kcal/mol)

| substituent | molecule | product | bond dissociation enthalpy (kcal/mol) |
| --- | --- | --- | --- |
| aminomethyl | NCCCCCCc1ccccc1 | NCCC[CH]CCc1ccccc1 + [H] | 97.9 |
| carboxy | O=C(O)CCCCCc1ccccc1 | O=C(O)CC[CH]CCc1ccccc1 + [H] | 98.8 |
| phenyl | c1ccc(CCCCCc2ccccc2)cc1 | [CH](CCc1ccccc1)CCc1ccccc1 + [H] | 97.4 |
| chloro | ClCCCCCc1ccccc1 | ClCC[CH]CCc1ccccc1 + [H] | 98.8 |
| mercapto | SCCCCCc1ccccc1 | SCC[CH]CCc1ccccc1 + [H] | 99.0 |
| methoxycarbonyl | COC(=O)CCCCCc1ccccc1 | COC(=O)CC[CH]CCc1ccccc1 + [H] | 98.5 |
| acetyl | CC(=O)CCCCCc1ccccc1 | CC(=O)CC[CH]CCc1ccccc1 + [H] | 96.7 |
| tert-butyl | CC(C)(C)CCCCCc1ccccc1 | CC(C)(C)CC[CH]CCc1ccccc1 + [H] | 99.0 |
| carbamoyl | NC(=O)CCCCCc1ccccc1 | NC(=O)CC[CH]CCc1ccccc1 + [H] | 99.4 |
| acetamido | CC(=O)NCCCCCc1ccccc1 | CC(=O)NCC[CH]CCc1ccccc1 + [H] | 95.7 |
| dimethylamino | CN(C)CCCCCc1ccccc1 | CN(C)CC[CH]CCc1ccccc1 + [H] | 98.7 |
| methylthio | CSCCCCCc1ccccc1 | CSCC[CH]CCc1ccccc1 + [H] | 97.4 |
| methoxy | COCCCCCc1ccccc1 | COCC[CH]CCc1ccccc1 + [H] | 99.4 |
| isopropyl | CC(C)CCCCCc1ccccc1 | CC(C)CC[CH]CCc1ccccc1 + [H] | 98.1 |
| trifluoromethyl | FC(F)(F)CCCCCc1ccccc1 | FC(F)(F)CC[CH]CCc1ccccc1 + [H] | 99.3 |
| bromo | BrCCCCCc1ccccc1 | BrCC[CH]CCc1ccccc1 + [H] | 99.5 |
| cyclopropyl | c1ccc(CCCCCC2CC2)cc1 | [CH](CCc1ccccc1)CCC1CC1 + [H] | 97.8 |
| hydroxymethyl | OCCCCCCc1ccccc1 | OCCC[CH]CCc1ccccc1 + [H] | 97.6 |
| methylsulfonyl | CS(=O)(=O)CCCCCc1ccccc1 | CS(=O)(=O)CC[CH]CCc1ccccc1 + [H] | 97.2 |
| acetoxy | CC(=O)OCCCCCc1ccccc1 | CC(=O)OCC[CH]CCc1ccccc1 + [H] | 99.1 |
| ethyl | CCCCCCCc1ccccc1 | CCCC[CH]CCc1ccccc1 + [H] | 99.0 |
| nitro | O=[N+]([O-])CCCCCc1ccccc1 | O=[N+]([O-])CC[CH]CCc1ccccc1 + [H] | 98.4 |
| cyano | N#CCCCCCc1ccccc1 | N#CCC[CH]CCc1ccccc1 + [H] | 97.9 |
| benzyl | c1ccc(CCCCCCc2ccccc2)cc1 | [CH](CCCc1ccccc1)CCc1ccccc1 + [H] | 97.3 |
| vinyl | C=CCCCCCc1ccccc1 | C=CCC[CH]CCc1ccccc1 + [H] | 98.2 |
| ethynyl | C#CCCCCCc1ccccc1 | C#CCC[CH]CCc1ccccc1 + [H] | 98.5 |
| formyl | O=CCCCCCc1ccccc1 | O=CCC[CH]CCc1ccccc1 + [H] | 99.4 |
| fluoro | FCCCCCc1ccccc1 | FCC[CH]CCc1ccccc1 + [H] | 98.6 |